# Conformers of O=C(Nc1ccc2n[nH]cc2c1)[C@@]1(Cl)[C@H]2NCC[C@H]2CC[C@H]1Cl, computed (isolated molecules, atoms numbered as in the SMILES, hydrogens last, from a machine-learned potential, ±0.4 kJ/mol)

conformer	shape	ΔE (kJ/mol)
1	O1-C2-N3-C4 2°; C2-N3-C4-C5 176°; O1-C2-C13-Cl14 176°	0.00
2	O1-C2-N3-C4 0°; C2-N3-C4-C5 171°; O1-C2-C13-Cl14 -124°; C2 on C13 equatorial; Cl14 on C13 axial; N16 on C15 axial; C18 on C19 equatorial; Cl23 on C22 axial; hydrogen bond N16-H···O1 2.14 Å	0.36
3	O1-C2-N3-C4 0°; C2-N3-C4-C5 -15°; O1-C2-C13-Cl14 -120°; C2 on C13 equatorial; Cl14 on C13 axial; N16 on C15 axial; C18 on C19 equatorial; Cl23 on C22 axial; hydrogen bond N16-H···O1 2.15 Å	6.02
4	O1-C2-N3-C4 7°; C2-N3-C4-C5 -29°; O1-C2-C13-Cl14 138°; C2 on C13 axial; Cl14 on C13 equatorial; N16 on C15 equatorial; C18 on C19 axial; Cl23 on C22 equatorial; hydrogen bond N3-H···N16 2.27 Å	6.22
5	O1-C2-N3-C4 4°; C2-N3-C4-C5 173°; O1-C2-C13-Cl14 52°; hydrogen bond N3-H···N16 1.92 Å	6.76